# Conformers (calculated, gas phase, atoms numbered as in the SMILES, hydrogens last, ±0.1 kcal/mol)

## O=C(C[N+](=O)[O-])NCOC(F)(F)F

| conformer | shape | ΔE (kcal/mol) |
| --- | --- | --- |
| 1 | O1-C2-C3-N4 -149°; C2-C3-N4-O5 114°; O1-C2-N7-C8 -6°; C2-N7-C8-O9 -87°; N7-C8-O9-C10 -178°; hydrogen bond N7-H···O6 2.05 Å | 0.00 |
| 2 | O1-C2-C3-N4 -145°; C2-C3-N4-O5 118°; O1-C2-N7-C8 7°; C2-N7-C8-O9 89°; N7-C8-O9-C10 -179°; hydrogen bond N7-H···O6 2.03 Å | 0.25 |

## O=C(C[N+](=O)[O-])NCS

| conformer | shape | ΔE (kcal/mol) |
| --- | --- | --- |
| 1 | O1-C2-C3-N4 153°; C2-C3-N4-O5 67°; O1-C2-N7-C8 5°; C2-N7-C8-S9 75°; N7-C8-S9-H15 -71°; hydrogen bond N7-H···O5 2.09 Å | 0.00 |
| 2 | O1-C2-C3-N4 -154°; C2-C3-N4-O5 114°; O1-C2-N7-C8 -7°; C2-N7-C8-S9 -84°; N7-C8-S9-H15 -78°; hydrogen bond N7-H···O6 2.06 Å | 1.27 |
| 3 | O1-C2-C3-N4 -149°; C2-C3-N4-O5 -66°; O1-C2-N7-C8 -2°; C2-N7-C8-S9 -154°; N7-C8-S9-H15 -79°; hydrogen bond N7-H···O5 2.08 Å | 2.34 |
| 4 | O1-C2-C3-N4 89°; C2-C3-N4-O5 47°; O1-C2-N7-C8 -164°; C2-N7-C8-S9 108°; N7-C8-S9-H15 -70° | 5.91 |

## O=C(C[N+](=O)[O-])NC[N+](=O)[O-]

| conformer | shape | ΔE (kcal/mol) |
| --- | --- | --- |
| 1 | O1-C2-C3-N4 151°; C2-C3-N4-O5 -114°; O1-C2-N7-C8 9°; C2-N7-C8-N9 77°; N7-C8-N9-O10 -177°; hydrogen bond N7-H···O6 2.06 Å | 0.00 |
| 2 | O1-C2-C3-N4 -141°; C2-C3-N4-O5 -60°; O1-C2-N7-C8 13°; C2-N7-C8-N9 77°; N7-C8-N9-O10 -178°; hydrogen bond N7-H···O5 2.01 Å | 0.46 |

## O=C(C[SiH3])NCBr

| conformer | shape | ΔE (kcal/mol) |
| --- | --- | --- |
| 1 | O1-C2-C3-Si4 -84°; O1-C2-N5-C6 12°; C2-N5-C6-Br7 86° | 0.00 |
| 2 | O1-C2-C3-Si4 34°; O1-C2-N5-C6 9°; C2-N5-C6-Br7 87° | 0.53 |
| 3 | O1-C2-C3-Si4 5°; O1-C2-N5-C6 10°; C2-N5-C6-Br7 86° | 0.70 |
| 4 | O1-C2-C3-Si4 -7°; O1-C2-N5-C6 11°; C2-N5-C6-Br7 87° | 0.76 |
| 5 | O1-C2-C3-Si4 1°; O1-C2-N5-C6 -168°; C2-N5-C6-Br7 78° | 1.78 |

## O=C(C[SiH3])NCCCO

| conformer | shape | ΔE (kcal/mol) |
| --- | --- | --- |
| 1 | O1-C2-C3-Si4 81°; O1-C2-N5-C6 -1°; C2-N5-C6-C7 -92°; N5-C6-C7-C8 61°; C6-C7-C8-O9 58°; hydrogen bond O9-H···O1 1.92 Å | 0.00 |
| 2 | O1-C2-C3-Si4 -63°; O1-C2-N5-C6 2°; C2-N5-C6-C7 -93°; N5-C6-C7-C8 62°; C6-C7-C8-O9 58°; hydrogen bond O9-H···O1 1.93 Å | 0.15 |
| 3 | O1-C2-C3-Si4 -76°; O1-C2-N5-C6 12°; C2-N5-C6-C7 90°; N5-C6-C7-C8 69°; C6-C7-C8-O9 -60°; hydrogen bond N5-H···O9 2.29 Å | 3.71 |
| 4 | O1-C2-C3-Si4 19°; O1-C2-N5-C6 0°; C2-N5-C6-C7 -79°; N5-C6-C7-C8 -59°; C6-C7-C8-O9 -54° | 4.59 |
| 5 | O1-C2-C3-Si4 14°; O1-C2-N5-C6 3°; C2-N5-C6-C7 75°; N5-C6-C7-C8 56°; C6-C7-C8-O9 54° | 4.61 |

## O=C(C[SiH3])NCCc1ccccc1

| conformer | shape | ΔE (kcal/mol) |
| --- | --- | --- |
| 1 | O1-C2-C3-Si4 -55°; O1-C2-N5-C6 7°; C2-N5-C6-C7 80°; N5-C6-C7-C8 59°; C6-C7-C8-C9 78° | 0.00 |
| 2 | O1-C2-C3-Si4 -55°; O1-C2-N5-C6 -7°; C2-N5-C6-C7 -76°; N5-C6-C7-C8 -57°; C6-C7-C8-C9 -81° | 0.32 |
| 3 | O1-C2-C3-Si4 -81°; O1-C2-N5-C6 11°; C2-N5-C6-C7 112°; N5-C6-C7-C8 -53°; C6-C7-C8-C9 137° | 0.38 |
| 4 | O1-C2-C3-Si4 -106°; O1-C2-N5-C6 -8°; C2-N5-C6-C7 -78°; N5-C6-C7-C8 -59°; C6-C7-C8-C9 96° | 0.47 |
| 5 | O1-C2-C3-Si4 64°; O1-C2-N5-C6 2°; C2-N5-C6-C7 80°; N5-C6-C7-C8 -176°; C6-C7-C8-C9 83° | 1.16 |